Molecules in contact, calculated (gas phase, best geometry found, against the relaxed molecules far apart, from a machine-learned potential, ±0.4 kJ/mol)

pair                         interaction energy (kJ/mol)
C#CCCC=C with CCO            -19
NC(N)=[NH2+] with Oc1ccccc1  -73
C=CC(=O)OC with C=C          -11
C=CCCC[SiH3] with C1CO1      -13